Computed conformers (isolated molecules, atoms numbered as in the SMILES, hydrogens last, machine-learned potential, ±0.4 kJ/mol)

CSNC(=S)N[S@@](C)=O:

conformer  shape                                                                   energy above the lowest (kJ/mol)
1          C1-S2-N3-C4 -83°; S2-N3-C4-S5 173°; N3-C4-N6-S7 166°; C4-N6-S7-C8 90°   0.00
2          C1-S2-N3-C4 85°; S2-N3-C4-S5 -178°; N3-C4-N6-S7 161°; C4-N6-S7-C8 91°   0.94
3          C1-S2-N3-C4 -70°; S2-N3-C4-S5 159°; N3-C4-N6-S7 145°; C4-N6-S7-C8 166°  2.38

NC(=O)[C@@]12CCCCN[C@@H]1[C@@H]1CC[C@H](O)O[C@H]12:

conformer  shape                                                                                                                                                      energy above the lowest (kJ/mol)
1          H18-N1-C2-O3 -166°; N1-C2-C4-C5 97°; C13-C14-O15-H36 179°; C10 on C11 equatorial; O15 on C14 axial; C4 on C17 equatorial; hydrogen bond N1-H···O16 2.01 Å  0.00
2          H18-N1-C2-O3 -166°; N1-C2-C4-C5 98°; C13-C14-O15-H36 177°; C10 on C11 equatorial; O15 on C14 axial; C4 on C17 equatorial; hydrogen bond N1-H···O16 2.02 Å  5.40
3          H18-N1-C2-O3 -6°; N1-C2-C4-C5 95°; C13-C14-O15-H36 -43°; C10 on C11 equatorial; O15 on C14 axial; C4 on C17 equatorial; hydrogen bond N1-H···O16 2.03 Å    9.67
4          H18-N1-C2-O3 -6°; N1-C2-C4-C5 99°; C13-C14-O15-H36 179°; C10 on C11 equatorial; O15 on C14 axial; C4 on C17 equatorial; hydrogen bond N1-H···O16 1.99 Å    10.98
5          H18-N1-C2-O3 -167°; N1-C2-C4-C5 97°; C13-C14-O15-H36 -32°; C10 on C11 equatorial; O15 on C14 axial; C4 on C17 equatorial; hydrogen bond N1-H···O16 2.03 Å  16.41

NC(=O)[C@@]12CCCCN[C@@H]1[C@H]1CC[C@@H](O)O[C@H]12:

conformer  shape                                                                                       energy above the lowest (kJ/mol)
1          H18-N1-C2-O3 -152°; N1-C2-C4-C5 77°; C13-C14-O15-H36 56°                                    0.00
2          H18-N1-C2-O3 -166°; N1-C2-C4-C5 43°; C13-C14-O15-H36 155°; hydrogen bond O15-H···O3 2.02 Å  4.87
3          H18-N1-C2-O3 -7°; N1-C2-C4-C5 77°; C13-C14-O15-H36 -178°; hydrogen bond N1-H···O16 2.22 Å   7.35
4          H18-N1-C2-O3 14°; N1-C2-C4-C5 -150°; C13-C14-O15-H36 175°                                   8.03

NC(=O)[C@@]12CCCCN[C@@H]1[C@H]1CC[C@H](O)O[C@@H]12:

conformer  shape                                                                                                                           energy above the lowest (kJ/mol)
1          H18-N1-C2-O3 -168°; N1-C2-C4-C5 73°; C13-C14-O15-H36 179°                                                                       0.00
2          H18-N1-C2-O3 -8°; N1-C2-C4-C5 -103°; C13-C14-O15-H36 -177°; C10 on C11 equatorial; O15 on C14 equatorial; C4 on C17 equatorial  7.54
3          H18-N1-C2-O3 -171°; N1-C2-C4-C5 73°; C13-C14-O15-H36 -50°                                                                       12.20

CC[C@@H]1C(=O)N[C@H]1SC:

conformer  shape                               energy above the lowest (kJ/mol)
1          C1-C2-C3-C4 -74°; N6-C7-S8-C9 55°   0.00
2          C1-C2-C3-C4 173°; N6-C7-S8-C9 55°   0.23
3          C1-C2-C3-C4 173°; N6-C7-S8-C9 -74°  3.97
4          C1-C2-C3-C4 -73°; N6-C7-S8-C9 -76°  4.12

CCO[C@@H]1CC[C@@H](B(O)OC(N)=O)C1:

conformer  shape                                                                                                                          energy above the lowest (kJ/mol)
1          C1-C2-O3-C4 -179°; C2-O3-C4-C5 -77°; C6-C7-B8-O9 91°; C7-B8-O9-H26 -176°; C7-B8-O10-C11 176°; hydrogen bond O9-H···O13 1.83 Å  0.00
2          C1-C2-O3-C4 -80°; C2-O3-C4-C5 -77°; C6-C7-B8-O9 41°; C7-B8-O9-H26 178°; C7-B8-O10-C11 -178°; hydrogen bond O9-H···O13 1.83 Å   5.51
3          C1-C2-O3-C4 -69°; C2-O3-C4-C5 -146°; C6-C7-B8-O9 26°; C7-B8-O9-H26 177°; C7-B8-O10-C11 -176°; hydrogen bond O9-H···O13 1.83 Å  8.19
4          C1-C2-O3-C4 74°; C2-O3-C4-C5 -176°; C6-C7-B8-O9 113°; C7-B8-O9-H26 -179°; C7-B8-O10-C11 179°; hydrogen bond O9-H···O13 1.83 Å  8.26
5          C1-C2-O3-C4 179°; C2-O3-C4-C5 -76°; C6-C7-B8-O9 85°; C7-B8-O9-H26 3°; C7-B8-O10-C11 14°                                        23.08